## Conformers (calculated, isolated molecules, atoms numbered as in the SMILES, hydrogens last, from a machine-learned potential, ±0.1 kcal/mol)

### C[Si](C)(C)[C@@H]1CO[C@@H](NO)N1

conformer  shape                                                                                       energy above the lowest (kcal/mol)
1          C1-Si2-C5-C6 -51°; O7-C8-N9-O10 -161°; C8-N9-O10-H26 -102°                                  0.00
2          C1-Si2-C5-C6 -172°; O7-C8-N9-O10 -72°; C8-N9-O10-H26 101°                                   0.66
3          C1-Si2-C5-C6 172°; O7-C8-N9-O10 50°; C8-N9-O10-H26 -47°; hydrogen bond O10-H···O7 2.17 Å    1.52
4          C1-Si2-C5-C6 -51°; O7-C8-N9-O10 173°; C8-N9-O10-H26 -45°; hydrogen bond O10-H···N11 2.16 Å  2.00
5          C1-Si2-C5-C6 171°; O7-C8-N9-O10 170°; C8-N9-O10-H26 123°                                    2.50

### C[Si](C)(C)[C@@H]1CO[C@H](NO)N1

conformer  shape                                                                                       energy above the lowest (kcal/mol)
1          C1-Si2-C5-C6 -50°; O7-C8-N9-O10 -50°; C8-N9-O10-H26 49°; hydrogen bond O10-H···O7 2.14 Å    0.00
2          C1-Si2-C5-C6 -52°; O7-C8-N9-O10 -74°; C8-N9-O10-H26 109°; hydrogen bond N11-H···O10 2.18 Å  0.35
3          C1-Si2-C5-C6 180°; O7-C8-N9-O10 171°; C8-N9-O10-H26 91°                                     1.55
4          C1-Si2-C5-C6 -172°; O7-C8-N9-O10 149°; C8-N9-O10-H26 115°                                   1.72
5          C1-Si2-C5-C6 52°; O7-C8-N9-O10 60°; C8-N9-O10-H26 127°                                      2.05